Computed conformers (gas phase, atoms numbered as in the SMILES, hydrogens last, machine-learned potential, ±0.004 eV):

COC(=O)Sc1n[nH]c(CCO)n1:

conformer: shape | ΔE (eV)
- 1: C1-O2-C3-O4 0°; O2-C3-S5-C6 179°; C3-S5-C6-N7 99°; N8-C9-C10-C11 152°; C9-C10-C11-O12 66°; hydrogen bond O12-H···N13 2.08 Å | 0.000
- 2: C1-O2-C3-O4 -1°; O2-C3-S5-C6 179°; C3-S5-C6-N7 93°; N8-C9-C10-C11 -35°; C9-C10-C11-O12 62°; hydrogen bond N8-H···O12 2.19 Å | 0.027
- 3: C1-O2-C3-O4 0°; O2-C3-S5-C6 -1°; C3-S5-C6-N7 98°; N8-C9-C10-C11 44°; C9-C10-C11-O12 -64°; hydrogen bond N8-H···O12 2.20 Å | 0.055
- 4: C1-O2-C3-O4 0°; O2-C3-S5-C6 2°; C3-S5-C6-N7 -100°; N8-C9-C10-C11 43°; C9-C10-C11-O12 -64°; hydrogen bond N8-H···O12 2.19 Å | 0.058
- 5: C1-O2-C3-O4 1°; O2-C3-S5-C6 2°; C3-S5-C6-N7 -103°; N8-C9-C10-C11 -36°; C9-C10-C11-O12 61°; hydrogen bond N8-H···O12 2.18 Å | 0.080

COC(=O)Sc1ncc(NOC(=O)N[C@@H]2CC[C@@H]3NCN[C@@H]32)[nH]1:

- 1: C1-O2-C3-O4 0°; O2-C3-S5-C6 180°; C3-S5-C6-N7 -178°; C8-C9-N10-O11 -92°; C9-N10-O11-C12 85°; hydrogen bond N23-H···O4 1.99 Å | 0.000
- 2: C1-O2-C3-O4 -2°; O2-C3-S5-C6 -4°; C3-S5-C6-N7 -98°; C8-C9-N10-O11 -93°; C9-N10-O11-C12 84° | 0.132
- 3: C1-O2-C3-O4 0°; O2-C3-S5-C6 -178°; C3-S5-C6-N7 170°; C8-C9-N10-O11 -15°; C9-N10-O11-C12 101°; hydrogen bond N10-H···O13 1.99 Å; hydrogen bond N23-H···O4 2.00 Å | 0.147
- 4: C1-O2-C3-O4 2°; O2-C3-S5-C6 -5°; C3-S5-C6-N7 121°; C8-C9-N10-O11 147°; C9-N10-O11-C12 116°; hydrogen bond N10-H···O13 1.98 Å; hydrogen bond N23-H···N21 1.86 Å | 0.171
- 5: C1-O2-C3-O4 0°; O2-C3-S5-C6 176°; C3-S5-C6-N7 -114°; C8-C9-N10-O11 99°; C9-N10-O11-C12 87°; hydrogen bond N23-H···O13 2.05 Å | 0.189

COC(=O)Sc1ncc(NOC(=O)N[C@@H]2CC[C@@H]3NCN[C@H]32)[nH]1:

- 1: C1-O2-C3-O4 5°; O2-C3-S5-C6 6°; C3-S5-C6-N7 93°; C8-C9-N10-O11 -153°; C9-N10-O11-C12 97°; hydrogen bond N10-H···O13 2.06 Å; hydrogen bond N23-H···N21 2.05 Å | 0.000
- 2: C1-O2-C3-O4 0°; O2-C3-S5-C6 180°; C3-S5-C6-N7 -179°; C8-C9-N10-O11 90°; C9-N10-O11-C12 -87°; hydrogen bond N10-H···O13 2.07 Å; hydrogen bond N23-H···O4 2.00 Å | 0.066
- 3: C1-O2-C3-O4 9°; O2-C3-S5-C6 22°; C3-S5-C6-N7 139°; C8-C9-N10-O11 -88°; C9-N10-O11-C12 86°; hydrogen bond N10-H···O13 2.07 Å | 0.133
- 4: C1-O2-C3-O4 0°; O2-C3-S5-C6 -178°; C3-S5-C6-N7 106°; C8-C9-N10-O11 102°; C9-N10-O11-C12 91°; hydrogen bond N23-H···O13 2.12 Å | 0.147
- 5: C1-O2-C3-O4 -1°; O2-C3-S5-C6 179°; C3-S5-C6-N7 -175°; C8-C9-N10-O11 3°; C9-N10-O11-C12 -97°; hydrogen bond N10-H···O13 2.02 Å; hydrogen bond N23-H···O4 1.97 Å | 0.186

COC(=O)Sc1ncc(NOC(=O)N[C@@H]2CC[C@H]3NCN[C@H]32)[nH]1:

- 1: C1-O2-C3-O4 1°; O2-C3-S5-C6 -178°; C3-S5-C6-N7 172°; C8-C9-N10-O11 102°; C9-N10-O11-C12 91°; hydrogen bond N23-H···O4 2.06 Å; hydrogen bond N23-H···O13 2.21 Å | 0.000
- 2: C1-O2-C3-O4 -1°; O2-C3-S5-C6 177°; C3-S5-C6-N7 -112°; C8-C9-N10-O11 98°; C9-N10-O11-C12 87°; hydrogen bond N23-H···O13 2.06 Å | 0.010
- 3: C1-O2-C3-O4 179°; O2-C3-S5-C6 177°; C3-S5-C6-N7 -110°; C8-C9-N10-O11 99°; C9-N10-O11-C12 86°; hydrogen bond N23-H···O13 2.04 Å | 0.092
- 4: C1-O2-C3-O4 0°; O2-C3-S5-C6 177°; C3-S5-C6-N7 -105°; C8-C9-N10-O11 -103°; C9-N10-O11-C12 -91°; hydrogen bond N23-H···O13 2.13 Å | 0.114
- 5: C1-O2-C3-O4 0°; O2-C3-S5-C6 178°; C3-S5-C6-N7 -173°; C8-C9-N10-O11 7°; C9-N10-O11-C12 -95°; hydrogen bond N10-H···O13 2.03 Å; hydrogen bond N23-H···O4 1.98 Å | 0.157